Bond dissociation enthalpies, calculated (gas phase, 298.15 K, from a machine-learned potential, ±1.8 kJ/mol)

**Nn1ccnn1**

bond	radicals formed	bond dissociation enthalpy (kJ/mol)
N-N	[NH2] + C1=CN=N[N]1	320
N-H	[NH]n1ccnn1 + [H]	366
C-H	Nn1c[c]nn1 + [H]	499
C-H	Nn1[c]cnn1 + [H]	511

**O=C(O)Cn1ccnn1**

bond	radicals formed	bond dissociation enthalpy (kJ/mol)
C-C	O=[C]O + [CH2]n1ccnn1	352
C-H	O=C(O)[CH]n1ccnn1 + [H]	365
C-N	[CH2]C(=O)O + C1=CN=N[N]1	370
C-O	O=[C]Cn1ccnn1 + [OH]	459
O-H	[O]C(=O)Cn1ccnn1 + [H]	466
C-H	O=C(O)Cn1c[c]nn1 + [H]	501
C-H	O=C(O)Cn1[c]cnn1 + [H]	508

**On1ccnn1**

bond	radicals formed	bond dissociation enthalpy (kJ/mol)
N-O	[OH] + C1=CN=N[N]1	282
O-H	[O]n1ccnn1 + [H]	350
C-H	On1c[c]nn1 + [H]	499
C-H	On1[c]cnn1 + [H]	514

**Sc1cnn[nH]1**

bond	radicals formed	bond dissociation enthalpy (kJ/mol)
S-H	[S]c1cnn[nH]1 + [H]	322
C-S	[SH] + [c]1cnn[nH]1	397
N-H	SC1=CN=N[N]1 + [H]	406
C-H	Sc1[c]nn[nH]1 + [H]	503

**[SiH3]n1ccnn1**

bond	radicals formed	bond dissociation enthalpy (kJ/mol)
Si-H	[SiH2]n1ccnn1 + [H]	388
N-Si	[SiH3] + C1=CN=N[N]1	443
C-H	[SiH3]n1c[c]nn1 + [H]	502
C-H	[SiH3]n1[c]cnn1 + [H]	505

**c1cn(C2CO2)nn1**

bond	radicals formed	bond dissociation enthalpy (kJ/mol)
C-N	C1=CN=N[N]1 + [CH]1CO1	423
C-H	c1cn([C]2CO2)nn1 + [H]	436
C-H	[CH]1OC1n1ccnn1 + [H]	436
C-H	[c]1cn(C2CO2)nn1 + [H]	501
C-H	[c]1cnnn1C1CO1 + [H]	509

**C1=NC1**

bond	radicals formed	bond dissociation enthalpy (kJ/mol)
C-H	[C]1=NC1 + [H]	419
C-H	[CH]1C=N1 + [H]	432

**C1=NC1C1CC1**

bond	radicals formed	bond dissociation enthalpy (kJ/mol)
C-H	[C]1=NC1C1CC1 + [H]	404
C-H	C1=N[C]1C1CC1 + [H]	422
C-H	C1=NC1[C]1CC1 + [H]	429
C-C	[CH]1C=N1 + [CH]1CC1	433
C-H	[CH]1CC1C1C=N1 + [H]	456